# Addition of methanol to the carbonyl group with CO by substituent, calculated (isolated molecules, 298.15 K, ±3 kJ/mol)

{"substituent": "isopropyl", "molecule": "CC(=O)NCC(=O)CC(C)C", "product": "COC(O)(CNC(C)=O)CC(C)C", "reaction_enthalpy_kj_per_mol": -28}
{"substituent": "tert-butyl", "molecule": "CC(=O)NCC(=O)CC(C)(C)C", "product": "COC(O)(CNC(C)=O)CC(C)(C)C", "reaction_enthalpy_kj_per_mol": -24}
{"substituent": "trifluoromethyl", "molecule": "CC(=O)NCC(=O)CC(F)(F)F", "product": "COC(O)(CNC(C)=O)CC(F)(F)F", "reaction_enthalpy_kj_per_mol": -45}
{"substituent": "mercapto", "molecule": "CC(=O)NCC(=O)CS", "product": "COC(O)(CS)CNC(C)=O", "reaction_enthalpy_kj_per_mol": -55}
{"substituent": "nitro", "molecule": "CC(=O)NCC(=O)C[N+](=O)[O-]", "product": "COC(O)(CNC(C)=O)C[N+](=O)[O-]", "reaction_enthalpy_kj_per_mol": -48}
{"substituent": "vinyl", "molecule": "C=CCC(=O)CNC(C)=O", "product": "C=CCC(O)(CNC(C)=O)OC", "reaction_enthalpy_kj_per_mol": -39}
{"substituent": "chloro", "molecule": "CC(=O)NCC(=O)CCl", "product": "COC(O)(CCl)CNC(C)=O", "reaction_enthalpy_kj_per_mol": -60}
{"substituent": "acetoxy", "molecule": "CC(=O)NCC(=O)COC(C)=O", "product": "COC(O)(CNC(C)=O)COC(C)=O", "reaction_enthalpy_kj_per_mol": -48}